One bond to hydrogen stretched or pressed: computed positions (Å) and forces (eV/Å, ±0.009); atoms in the order of the SMILES, hydrogens last

molecule	bond	relaxed length (Å)	length (Å)	force on H, away from its neighbour (eV/Å)	energy above the relaxed shape (eV)
C=CCP	C2–H7	1.086	1.412	-4.626	1.025

## C=CCP

11
positions, forces
C 0.983 1.449 -0.115 -0.286 0.253 0.269
C 0.182 0.583 0.502 -2.646 1.304 2.492
C 0.214 -0.892 0.291 -0.295 0.060 0.232
P -1.270 -1.583 -0.589 -0.016 -0.021 0.003
H 0.902 2.513 0.057 0.020 -0.027 -0.021
H 1.739 1.113 -0.813 -0.012 -0.080 0.011
H -0.796 1.063 1.401 3.185 -1.576 -2.962
H 1.090 -1.179 -0.292 0.033 0.076 -0.013
H 0.275 -1.423 1.243 0.006 0.004 -0.009
H -1.295 -0.640 -1.639 -0.003 0.014 -0.005
H -2.251 -0.893 0.161 0.014 -0.006 0.004